**Electron affinities of radicals (computed, isolated molecules, 298.15 K, machine-learned potential, ±0.5 kcal/mol)**

radical: anion | electron affinity (kcal/mol)
- OCCC1=NC=C[N]1: OCCc1ncc[n-]1 | 65.8